One bond to hydrogen stretched or pressed: calculated positions (Å) and forces (eV/Å, ±0.009); atoms in the order of the SMILES, hydrogens last

molecule,bond,relaxed length (Å),length (Å),"force on H, away from its neighbour (eV/Å)",energy above the relaxed shape (eV)
CC(C)CNC(=O)[C@@H](N)Br,C1–H11,1.093,1.202,-2.587,0.156
CC(=O)C[C@@H](C)OC(=O)Cc1ccc(F)cc1,C1–H18,1.091,1.006,3.664,0.147

CC(C)CNC(=O)[C@@H](N)Br

23
positions, forces
C -0.231 -2.365 1.880 2.039 -0.539 0.822
C -0.174 -0.990 1.229 0.119 -0.039 0.060
C 0.193 0.083 2.245 -0.006 -0.011 -0.003
C 0.819 -1.024 0.070 -0.003 0.033 0.004
N 0.872 0.218 -0.683 0.012 -0.026 0.029
C -0.099 0.519 -1.570 -0.057 0.001 -0.047
O -0.954 -0.262 -1.949 0.030 0.020 0.019
C -0.063 1.940 -2.112 0.019 0.015 -0.007
N -0.703 2.004 -3.336 0.007 -0.018 0.023
Br -0.943 3.041 -0.610 0.005 -0.007 -0.005
H 0.840 -2.660 2.338 -2.310 0.626 -0.982
H -0.955 -2.380 2.693 0.085 -0.019 0.057
H -0.514 -3.133 1.160 0.097 -0.017 0.043
H -1.155 -0.758 0.806 -0.008 -0.028 0.009
H -0.517 0.089 3.071 0.000 0.006 -0.003
H 1.185 -0.108 2.661 0.003 -0.005 -0.002
H 0.188 1.078 1.801 -0.009 0.013 -0.004
H 1.823 -1.229 0.445 -0.002 -0.003 0.006
H 0.548 -1.813 -0.628 -0.001 -0.010 -0.009
H 1.402 0.984 -0.306 0.000 0.003 -0.002
H 0.925 2.387 -2.124 -0.004 -0.002 0.003
H -0.865 2.936 -3.681 -0.009 0.010 -0.011
H -1.528 1.420 -3.360 -0.004 -0.002 -0.003

CC(=O)C[C@@H](C)OC(=O)Cc1ccc(F)cc1

32
positions, forces
C -0.696 -1.805 -1.443 -3.060 -0.559 -1.495
C -1.727 -1.037 -0.671 -0.130 0.063 -0.071
O -2.335 -0.101 -1.145 0.034 -0.047 0.043
C -1.969 -1.448 0.774 0.041 0.015 0.025
C -1.701 -0.275 1.698 -0.014 -0.011 -0.006
C -1.916 -0.591 3.159 0.004 0.022 -0.006
O -0.312 0.061 1.463 0.004 -0.007 -0.004
C 0.023 1.356 1.598 -0.013 0.015 0.007
O -0.720 2.207 2.013 0.009 -0.009 -0.005
C 1.440 1.590 1.132 0.007 -0.001 0.020
C 1.629 1.172 -0.305 0.006 -0.013 -0.002
C 2.679 0.336 -0.674 0.003 -0.007 0.009
C 2.855 -0.052 -1.999 -0.004 0.002 -0.015
C 1.959 0.409 -2.944 0.010 -0.013 -0.006
F 2.113 0.030 -4.224 -0.003 0.006 0.016
C 0.899 1.235 -2.614 -0.020 0.004 -0.017
C 0.743 1.614 -1.288 -0.004 0.015 0.003
H 0.202 -1.651 -1.017 3.271 0.546 1.558
H -0.670 -1.473 -2.476 -0.071 -0.020 -0.016
H -0.905 -2.875 -1.392 -0.055 0.017 -0.027
H -1.341 -2.294 1.056 -0.002 0.002 -0.001
H -3.014 -1.742 0.873 -0.020 -0.013 -0.007
H -2.304 0.577 1.391 0.000 0.005 0.004
H -2.956 -0.865 3.331 0.001 -0.003 0.001
H -1.684 0.280 3.769 0.002 -0.012 -0.004
H -1.281 -1.422 3.467 0.001 -0.002 0.002
H 2.111 1.017 1.773 -0.009 0.006 -0.006
H 1.652 2.648 1.272 -0.001 0.001 -0.002
H 3.368 -0.023 0.079 -0.003 0.004 -0.004
H 3.665 -0.700 -2.298 0.006 -0.003 -0.001
H 0.209 1.559 -3.379 0.011 -0.001 0.009
H -0.092 2.248 -1.016 0.001 -0.001 0.000